## Bond strengths (calculated, isolated molecules, 298.15 K, from a machine-learned potential, ±0.5 kcal/mol)

### Oc1ccccc1Br

bond	radicals formed	bond dissociation enthalpy (kcal/mol)
C-H	Oc1[c]cccc1Br + [H] (hydrogen atom)	114.7
C-O	[OH] (hydroxyl radical) + Brc1[c]cccc1	114.3
C-H	Oc1cc[c]cc1Br + [H] (hydrogen atom)	113.8
C-H	Oc1ccc[c]c1Br + [H] (hydrogen atom)	113.7
C-H	Oc1c[c]ccc1Br + [H] (hydrogen atom)	113.2
O-H	[O]c1ccccc1Br + [H] (hydrogen atom)	89.8
C-Br	Oc1[c]cccc1 + [Br] (bromine atom)	84.2

### CSC(N)(C#N)Cc1ccc(F)cc1

bond	radicals formed	bond dissociation enthalpy (kcal/mol)
C-F	CSC(N)(C#N)Cc1cc[c]cc1 + [F] (fluorine atom)	126.5
C-H	CSC(N)(C#N)Cc1c[c]c(F)cc1 + [H] (hydrogen atom)	115.3
C-H	CSC(N)(C#N)Cc1[c]cc(F)cc1 + [H] (hydrogen atom)	112.7
C-C	CS[C](N)Cc1ccc(F)cc1 + [C]#N	107.7
C-C	[CH2]C(N)(C#N)SC + Fc1cc[c]cc1	104.6
N-H	CSC([NH])(C#N)Cc1ccc(F)cc1 + [H] (hydrogen atom)	101.2
C-H	[CH2]SC(N)(C#N)Cc1ccc(F)cc1 + [H] (hydrogen atom)	94.7
C-H	CSC(N)(C#N)[CH]c1ccc(F)cc1 + [H] (hydrogen atom)	91.3
C-S	[CH3] (methyl radical) + N#CC(N)([S])Cc1ccc(F)cc1	75.2
C-N	CS[C](C#N)Cc1ccc(F)cc1 + [NH2] (amino radical)	71.1
C-C	CS[C](N)C#N + [CH2]c1ccc(F)cc1	60.5
C-S	C[S] + N#C[C](N)Cc1ccc(F)cc1	55.8